Proton affinities of Cc1cc(CN)[nH]n1 (computed, isolated molecules, 298.15 K, ±0.02 eV)

ion formed: atom; proton affinity (eV)
- Cc1cc(CN)[nH][nH+]1: N; 9.859
- Cc1cc(C[NH3+])[nH]n1: N; 9.230